## Enthalpies of homolysis, computed (isolated molecules, 298.15 K, ±0.02 eV)

### C1CC2NCOC2CN1

bond: radicals formed | enthalpy of homolysis (eV)
C-H: [CH]1CC2NCOC2CN1 + hydrogen atom, [H] | 4.154
C-H: [CH]1CNCC2OCNC12 + hydrogen atom, [H] | 4.274
C-H: C1C[C]2NCOC2CN1 + hydrogen atom, [H] | 4.107
N-H: C1CC2[N]COC2CN1 + hydrogen atom, [H] | 4.017
C-H: [CH]1NC2CCNCC2O1 + hydrogen atom, [H] | 4.066
C-H: C1CC2NCO[C]2CN1 + hydrogen atom, [H] | 4.088
C-H: [CH]1NCCC2NCOC12 + hydrogen atom, [H] | 3.978
N-H: C1CC2NCOC2C[N]1 + hydrogen atom, [H] | 4.173

### CC(C)c1cc(N)on1

C-C: methyl radical, [CH3] + C[CH]c1cc(N)on1 | 3.454
C-C: isopropyl radical, C[CH]C + Nc1c[c]no1 | 4.626
C-N: CC(C)c1c[c]on1 + amino radical, [NH2] | 4.851
C-H: [CH2]C(C)c1cc(N)on1 + hydrogen atom, [H] | 4.425
C-H: C[C](C)c1cc(N)on1 + hydrogen atom, [H] | 3.818
C-H: CC(C)c1[c]c(N)on1 + hydrogen atom, [H] | 5.257
N-H: CC(C)c1cc([NH])on1 + hydrogen atom, [H] | 3.760

### CCCOC(F)(F)F

C-C: methyl radical, [CH3] + [CH2]COC(F)(F)F | 3.955
C-C: ethyl radical, [CH2]C + [CH2]OC(F)(F)F | 3.947
C-O: [CH2]CC + [O]C(F)(F)F | 4.330
C-O: CCC[O] + F[C](F)F | 4.575
C-F: CCCO[C](F)F + fluorine atom, [F] | 5.563
C-H: [CH2]CCOC(F)(F)F + hydrogen atom, [H] | 4.420
C-H: C[CH]COC(F)(F)F + hydrogen atom, [H] | 4.341
C-H: CC[CH]OC(F)(F)F + hydrogen atom, [H] | 4.304